Deprotonation enthalpies, computed (gas phase, 298.15 K, machine-learned potential, ±0.6 kcal/mol)

**O=C(O)C1CCN(C(F)(F)F)C(=O)C1**

ion formed	atom	deprotonation enthalpy (kcal/mol)
O=C([O-])C1CCN(C(F)(F)F)C(=O)C1	O	331.0
O=C(O)C1[CH-]C(=O)N(C(F)(F)F)CC1	C	345.3
O=C(O)[C-]1CCN(C(F)(F)F)C(=O)C1	C	353.0

**O=C(O)C1CCN(Cc2ccccc2)C(=O)C1**

ion formed	atom	deprotonation enthalpy (kcal/mol)
O=C([O-])C1CCN(Cc2ccccc2)C(=O)C1	O	333.3
O=C(O)[C-]1CCN(Cc2ccccc2)C(=O)C1	C	359.2
O=C(O)C1[CH-]C(=O)N(Cc2ccccc2)CC1	C	364.8

**O=C(O)C1CCN(F)C(=O)C1**

ion formed	atom	deprotonation enthalpy (kcal/mol)
O=C([O-])C1CCN(F)C(=O)C1	O	332.1
O=C(O)[C-]1CCN(F)C(=O)C1	C	353.0
O=C(O)C1[CH-]C(=O)N(F)CC1	C	357.5